Calculated electron affinities of radicals (isolated molecules, 298.15 K, machine-learned potential, ±0.02 eV)

| radical | anion | electron affinity (eV) |
| --- | --- | --- |
| CC(=O)N[C](N)C(=O)O | CC(=O)N[C-](N)C(=O)O | 1.609 |
| CC(=O)CC([NH])O | CC(=O)CC([NH-])O | 1.693 |
| CC(C)(C)CNS(=O)(=O)[CH]C1CC1 | CC(C)(C)CNS(=O)(=O)[CH-]C1CC1 | 1.905 |
| [CH2]C(=O)NN1CCOC(C=O)C1 | [CH2-]C(=O)NN1CCOC(C=O)C1 | 1.959 |
| C#CCCC[C](Cl)S(C)=O | C#CCCC[C-](Cl)S(C)=O | 2.036 |
| C#CCCCC(Cl)S([CH2])=O | C#CCCCC(Cl)S([CH2-])=O | 2.101 |
| CC(=O)C[C]1COC1=O | CC(=O)C[C-]1COC1=O | 2.185 |
| CC(=O)[N]N1CCOC(C=O)C1 | CC(=O)[N-]N1CCOC(C=O)C1 | 2.219 |
| CC(=O)[CH]C(N)O | CC(=O)[CH-]C(N)O | 2.321 |
| COC(=O)CC#C[CH]S(C)(=O)=O | COC(=O)CC#C[CH-]S(C)(=O)=O | 2.327 |
| [CH2]C(=O)CC1COC1=O | [CH2-]C(=O)CC1COC1=O | 2.378 |
| CC(=O)[CH]C1COC1=O | CC(=O)[CH-]C1COC1=O | 2.383 |
| [CH2]C(=O)c1ccncc1C=C | C=Cc1cnccc1C([CH2-])=O | 2.416 |
| [CH2]C(=O)CC(N)O | [CH2-]C(=O)CC(N)O | 2.417 |
| [CH2]S(=O)(=O)CC#CCC(=O)OC | [CH2-]S(=O)(=O)CC#CCC(=O)OC | 2.438 |
| COC(=O)[CH]C#CCS(C)(=O)=O | COC(=O)[CH-]C#CCS(C)(=O)=O | 2.494 |
| CC(=O)CC(N)[O] | CC(=O)CC(N)[O-] | 2.541 |
| CC(C)(C)C[N]S(=O)(=O)CC1CC1 | CC(C)(C)C[N-]S(=O)(=O)CC1CC1 | 2.941 |
| [N-]=[N+]=Nc1ncccc1C([NH])=O | [N-]=[N+]=Nc1ncccc1C([NH-])=O | 3.205 |
| [C]#CCCCC(Cl)S(C)=O | [C-]#CCCCC(Cl)S(C)=O | 3.501 |
| CC(=O)[N]C(N)C(=O)O | CC(=O)[N-]C(N)C(=O)O | 3.738 |
| CC(=O)NC(N)C([O])=O | CC(=O)NC(N)C(=O)[O-] | 3.997 |
| N#CC1=CC(=O)NC(=O)[N]1 | N#Cc1cc(=O)[nH]c(=O)[n-]1 | 4.185 |
| N#CC1=CC(=O)[N]C(=O)N1 | N#Cc1cc(=O)[n-]c(=O)[nH]1 | 4.485 |